**Tautomeric equilibria (calculated, isolated molecules, 298.15 K, ±0.5 kcal/mol)**

tautomer A	tautomer B	ΔH (A to B) (kcal/mol)	ΔG (A to B) (kcal/mol)	B at equilibrium (%)
CC(=O)C1CCN(C)CC1	C=C(O)C1CCN(C)CC1	11.2	11.9	<1
CC(=O)C1CCN(C)CC1	CC(O)=C1CCN(C)CC1	11.2	11.2	<1
CC(=O)Nc1cccc(CCC#N)c1	C=C(O)Nc1cccc(CCC#N)c1	24.7	25.2	<1
CC(=O)Nc1cccc(CCC#N)c1	CC(O)=Nc1cccc(CCC#N)c1	8.9	9.7	<1